## Enthalpies of isomers (computed, gas phase, 298.15 K)

### C10H9NS (±0.5 kcal/mol)

isomer: enthalpy above the lowest of these (kcal/mol)
Nc1ccc2cccc(S)c2c1: 0.0
Nc1ccc(-c2cccs2)cc1: 8.2
Cc1ccc(-c2cncs2)cc1: 8.7
C=Cc1ccc2c(S)c[nH]c2c1: 18.4
N#CC/C=C/c1cccc(S)c1: 26.3
N#Cc1ccc(C/C=C\S)cc1: 27.0
N#CCC(=S)Cc1ccccc1: 27.2
Cc1ccc(CC(=S)C#N)cc1: 29.7
N#C/C(=C/c1cccs1)C1CC1: 48.5
C#CC(=S)Cc1ccc(N)cc1: 59.9
N#CCC=C=CCc1cccs1: 60.0
C#CCCC(=S)c1ccncc1: 66.1

### C6H8O2 (±0.4 kcal/mol)

O=C1C=CC[C@H](O)C1: 0.0
C=C[C@H]1C[C@@H]1C(=O)O: 8.0
C=C(C(=O)O)C1CC1: 9.7
Cc1cocc1CO: 9.8
CCc1cocc1O: 11.3
C=C=CCCC(=O)O: 14.3
CCC#CCC(=O)O: 15.1
C=C/C=C(\O)CC=O: 19.3
C=C=CCOC(C)=O: 23.1
C=CCC(=C=O)CO: 30.9
O=CC1=C[C@H](CO)C1: 35.0
CC#C[C@H]1COCO1: 48.0

### C12H14O4 (±0.3 kcal/mol)

COC(=O)/C=C/[C@H](O)c1ccc(OC)cc1: 0.0
COC(=O)/C=C\[C@H](O)c1ccc(OC)cc1: 0.9

### C10H16N4O3S (±0.8 kcal/mol)

CCN([C@H]1CCCN1)S(=O)(=O)c1cnncc1O: 0.0
O=S(=O)(CCn1ccc(/C=N/O)n1)[C@H]1CCNC1: 21.2
Cc1noc([C@H](/C=N/O)N[C@]2(CO)CCCS2)n1: 23.6

### C5H8N2O2 (±0.19 kcal/mol)

NC/N=C/C=C/C(=O)O: 0.0
NC/N=C/C=C\C(=O)O: 1.4
NC/N=C\C=C\C(=O)O: 3.5
NC/N=C\C=C/C(=O)O: 6.3

### C7H8O4 (±0.2 kcal/mol)

O=C[C@H](O)[C@H](O)c1ccco1: 0.0
O=C[C@H](O)[C@@H](O)c1ccco1: 0.6

### C10H8FNO (±0.2 kcal/mol)

N#CC[C@H]1O[C@@H]1c1ccc(F)cc1: 0.0
N#CC[C@H]1O[C@H]1c1ccc(F)cc1: 0.2

### C13H15FO (±0.7 kcal/mol)

CC(=O)[C@H]1CC[C@@H](c2ccc(F)cc2)C1: 0.0
COc1ccc(C2=CCC[C@H]2CF)cc1: 21.2
O/C(=C\C1CCC1)Cc1ccc(F)cc1: 32.3
C=C(CF)CO/C=C\c1ccc(C)cc1: 37.2
C=CO[C@H](/C=C/CF)c1ccc(C)cc1: 39.0
C=C[C@H](O/C=C/CC)c1ccc(F)cc1: 39.2